Computed enthalpies of isomers (isolated molecules, 298.15 K)

**C4H8O4 (±1.5 kJ/mol)**

isomer: ΔH relative to the lowest isomer listed (kJ/mol)
- C[C@H](O)[C@@H](O)C(=O)O: 0.0
- COC(=O)C(C)(O)O: 23.0
- C[C@H](O)C(=O)OCO: 28.2
- COC(=O)[C@H](O)CO: 55.8
- CC(=O)O[C@H](C)OO: 251.2

**C11H12N2O4 (±3 kJ/mol)**

- CC(=O)Nc1cccc(C(=O)OCC(N)=O)c1: 0.0
- COC(=O)CNC(=O)c1cccc(C(N)=O)c1: 11.8
- O=C(O)[C@H](Nc1ccc([N+](=O)[O-])cc1)C1CC1: 414.8
- CC(=O)COC(=N)Cc1ccc([N+](=O)[O-])cc1: 414.9
- NC[C@H](O)/C=C/C(=O)c1ccc([N+](=O)[O-])cc1: 455.9
- O=C(C[C@H]1CO1)NCc1ccc([N+](=O)[O-])cc1: 460.9

**C10H14O3S (±1 kJ/mol)**

- C=C[C@H](CC(=O)O)S/C=C/CC(C)=O: 0.0
- C=C[C@H](CC(=O)O)S/C=C\CC(C)=O: 2.1